Computed conformers (gas phase, atoms numbered as in the SMILES, hydrogens last, ±0.1 kcal/mol)

**O=C(NCBr)c1cccc(CO)c1**

conformer: shape | relative energy (kcal/mol)
- 1: O1-C2-N3-C4 11°; C2-N3-C4-Br5 89°; O1-C2-C6-C7 19°; C9-C10-C11-O12 138°; C10-C11-O12-H22 -62° | 0.00
- 2: O1-C2-N3-C4 12°; C2-N3-C4-Br5 91°; O1-C2-C6-C7 -154°; C9-C10-C11-O12 39°; C10-C11-O12-H22 62° | 0.03
- 3: O1-C2-N3-C4 -12°; C2-N3-C4-Br5 -91°; O1-C2-C6-C7 156°; C9-C10-C11-O12 41°; C10-C11-O12-H22 61° | 0.16
- 4: O1-C2-N3-C4 10°; C2-N3-C4-Br5 91°; O1-C2-C6-C7 22°; C9-C10-C11-O12 168°; C10-C11-O12-H22 172° | 0.25
- 5: O1-C2-N3-C4 12°; C2-N3-C4-Br5 91°; O1-C2-C6-C7 -156°; C9-C10-C11-O12 6°; C10-C11-O12-H22 -180° | 0.58

**C=C[C@@H](OC/C=C/S)c1ccc(C)cc1**

- 1: C1-C2-C3-O4 -2°; C2-C3-O4-C5 -177°; C3-O4-C5-C6 63°; O4-C5-C6-C7 -120°; C6-C7-S8-H24 1° | 0.00
- 2: C1-C2-C3-O4 -2°; C2-C3-O4-C5 -178°; C3-O4-C5-C6 62°; O4-C5-C6-C7 -120°; C6-C7-S8-H24 -178° | 0.40
- 3: C1-C2-C3-O4 -133°; C2-C3-O4-C5 -166°; C3-O4-C5-C6 -176°; O4-C5-C6-C7 1°; C6-C7-S8-H24 1° | 1.13
- 4: C1-C2-C3-O4 1°; C2-C3-O4-C5 -163°; C3-O4-C5-C6 81°; O4-C5-C6-C7 9°; C6-C7-S8-H24 -3° | 1.16
- 5: C1-C2-C3-O4 2°; C2-C3-O4-C5 -150°; C3-O4-C5-C6 -61°; O4-C5-C6-C7 122°; C6-C7-S8-H24 4° | 1.31

**CSC[C@@H](C=O)OC(C)=O**

- 1: C1-S2-C3-C4 -61°; S2-C3-C4-C5 -39°; C3-C4-C5-O6 122°; C3-C4-O7-C8 163°; C4-O7-C8-C9 173° | 0.00
- 2: C1-S2-C3-C4 75°; S2-C3-C4-C5 69°; C3-C4-C5-O6 118°; C3-C4-O7-C8 165°; C4-O7-C8-C9 171° | 0.25
- 3: C1-S2-C3-C4 -74°; S2-C3-C4-C5 171°; C3-C4-C5-O6 114°; C3-C4-O7-C8 164°; C4-O7-C8-C9 176° | 0.46
- 4: C1-S2-C3-C4 -173°; S2-C3-C4-C5 -177°; C3-C4-C5-O6 -34°; C3-C4-O7-C8 -69°; C4-O7-C8-C9 173° | 0.63
- 5: C1-S2-C3-C4 -93°; S2-C3-C4-C5 61°; C3-C4-C5-O6 99°; C3-C4-O7-C8 172°; C4-O7-C8-C9 175° | 0.75

**O=CCC(O)(O)c1ccc(F)cc1**

- 1: O1-C2-C3-C4 24°; C2-C3-C4-O5 66°; C3-C4-O5-H17 -174°; C3-C4-O6-H18 50°; C3-C4-C7-C8 -78°; hydrogen bond O6-H···O1 1.93 Å | 0.00
- 2: O1-C2-C3-C4 125°; C2-C3-C4-O5 -175°; C3-C4-O5-H17 -177°; C3-C4-O6-H18 -53°; C3-C4-C7-C8 72° | 2.72
- 3: O1-C2-C3-C4 129°; C2-C3-C4-O5 180°; C3-C4-O5-H17 -57°; C3-C4-O6-H18 -179°; C3-C4-C7-C8 88° | 3.14

**CC(=O)[C@@H](CNc1ccccc1)OC(=O)[C@@H]1CCOO1**

- 1: C1-C2-C4-C5 -164°; C2-C4-C5-N6 -69°; C4-C5-N6-C7 -65°; C5-N6-C7-C8 162°; C2-C4-O13-C14 149° | 0.00
- 2: C1-C2-C4-C5 -162°; C2-C4-C5-N6 -73°; C4-C5-N6-C7 -65°; C5-N6-C7-C8 -23°; C2-C4-O13-C14 102° | 0.64
- 3: C1-C2-C4-C5 -102°; C2-C4-C5-N6 -69°; C4-C5-N6-C7 172°; C5-N6-C7-C8 -163°; C2-C4-O13-C14 75°; hydrogen bond N6-H···O3 2.16 Å | 0.75
- 4: C1-C2-C4-C5 93°; C2-C4-C5-N6 60°; C4-C5-N6-C7 -170°; C5-N6-C7-C8 166°; C2-C4-O13-C14 61°; hydrogen bond N6-H···O3 2.26 Å | 2.27
- 5: C1-C2-C4-C5 -168°; C2-C4-C5-N6 -68°; C4-C5-N6-C7 -66°; C5-N6-C7-C8 163°; C2-C4-O13-C14 155° | 2.70

**CC(=O)[C@@H](CNc1ccccc1)OC(=O)[C@H]1CCOO1**

- 1: C1-C2-C4-C5 -129°; C2-C4-C5-N6 -179°; C4-C5-N6-C7 63°; C5-N6-C7-C8 -158°; C2-C4-O13-C14 98° | 0.00
- 2: C1-C2-C4-C5 85°; C2-C4-C5-N6 177°; C4-C5-N6-C7 60°; C5-N6-C7-C8 37°; C2-C4-O13-C14 74° | 1.16
- 3: C1-C2-C4-C5 -122°; C2-C4-C5-N6 179°; C4-C5-N6-C7 -179°; C5-N6-C7-C8 -168°; C2-C4-O13-C14 147° | 2.56
- 4: C1-C2-C4-C5 81°; C2-C4-C5-N6 174°; C4-C5-N6-C7 56°; C5-N6-C7-C8 43°; C2-C4-O13-C14 85° | 3.26
- 5: C1-C2-C4-C5 -164°; C2-C4-C5-N6 64°; C4-C5-N6-C7 75°; C5-N6-C7-C8 40°; C2-C4-O13-C14 160° | 3.45